Geometry and vibrations (computed, isolated molecules, Å, at the energy minimum):

**CC(=O)CC(=O)C[SiH3], C5H10O2Si**

18
CC(=O)CC(=O)C[SiH3] C5H10O2Si
H -2.55 -1.34 -1.29
H 3.08 2.06 0.03
O 0.50 -1.19 1.48
O 0.75 2.03 -0.99
C 0.66 -0.33 -0.74
Si -2.76 -1.04 0.14
H -4.05 -0.35 0.31
C 1.34 1.03 -0.67
H -2.76 -2.30 0.91
H 1.39 -1.13 -0.88
H -1.43 1.01 0.19
H -1.56 0.29 1.82
H 3.40 0.53 -0.82
H -0.07 -0.31 -1.55
C -1.38 0.08 0.76
C 2.74 1.04 -0.12
C -0.04 -0.55 0.60
H 2.77 0.48 0.82

Vibrational wavenumbers, cm⁻¹: 39, 48, 69, 121, 132, 156, 162, 331, 411, 482, 524, 528, 541, 596, 672, 758, 827, 844, 883, 924, 941, 964, 970, 1000, 1049, 1103, 1154, 1178, 1219, 1271, 1294, 1400, 1453, 1470, 1480, 1484, 1750, 1778, 2253, 2268, 2275, 3043, 3052, 3078, 3113, 3124, 3152, 3168
Zero-point energy: 86.5 kcal/mol
Entropy at 298.15 K (vibrations below 60 cm^-1 counted as 60): 423.7 J/(mol K)
Rotational constants (GHz): 3.136, 0.915, 0.785

**COC(=O)n1ccnc1, C5H6N2O2**

15
COC(=O)n1ccnc1 C5H6N2O2
N 0.21 0.29 0.62
C -0.93 -1.09 -2.45
O -0.10 -0.80 -1.31
N 2.00 0.23 1.94
C -0.07 1.11 1.70
H -0.36 -1.79 -3.05
H -1.87 -1.53 -2.13
H -1.13 -0.18 -3.00
C 1.48 -0.22 0.83
C -0.65 0.05 -0.44
C 1.03 1.07 2.49
H -1.01 1.63 1.77
H 1.94 -0.89 0.14
H 1.20 1.58 3.42
O -1.74 0.55 -0.54

Vibrational wavenumbers, cm⁻¹: 89, 103, 150, 174, 199, 330, 422, 529, 606, 660, 763, 788, 819, 847, 894, 907, 984, 1041, 1084, 1120, 1190, 1195, 1235, 1275, 1337, 1355, 1435, 1490, 1498, 1510, 1522, 1566, 1821, 3074, 3160, 3191, 3269, 3285, 3303
Zero-point energy: 71.8 kcal/mol
Entropy at 298.15 K (vibrations below 60 cm^-1 counted as 60): 370.3 J/(mol K)
Rotational constants (GHz): 4.695, 1.130, 0.916

**N#Cc1ccc(/C=C/C=C/S)cc1, C11H9NS**

22
N#Cc1ccc(/C=C/C=C/S)cc1 C11H9NS
C -0.83 -0.77 2.96
H 1.39 1.02 -3.99
C 1.30 0.26 2.47
H 2.26 0.63 2.81
H -1.52 -1.19 3.68
C -0.66 -0.15 -0.73
C 0.75 -0.34 4.79
C 0.08 0.27 -1.77
C 0.38 0.67 -4.16
C -1.15 -0.71 1.62
C -0.26 -0.18 0.68
H -1.29 0.20 -5.70
C -0.38 0.26 -3.13
C 0.97 0.31 1.13
H -1.66 -0.52 -0.94
C 0.40 -0.28 3.40
S -0.05 0.70 -5.85
H 1.68 0.74 0.43
N 1.03 -0.37 5.91
H -1.39 -0.10 -3.31
H -2.11 -1.09 1.28
H 1.09 0.64 -1.60

Vibrational wavenumbers, cm⁻¹: 23, 56, 62, 96, 140, 179, 195, 241, 263, 298, 318, 385, 406, 456, 475, 538, 554, 561, 657, 730, 736, 795, 803, 843, 846, 868, 886, 936, 967, 974, 988, 1002, 1036, 1130, 1172, 1197, 1222, 1238, 1246, 1308, 1314, 1330, 1336, 1362, 1443, 1545, 1600, 1630, 1653, 1675, 2277, 2704, 3145, 3148, 3159, 3173, 3184, 3196, 3210, 3212
Zero-point energy: 103.1 kcal/mol
Entropy at 298.15 K (vibrations below 60 cm^-1 counted as 60): 469.3 J/(mol K)
Rotational constants (GHz): 4.184, 0.186, 0.178

**N#Cc1ccc(/C=C/C=C\S)cc1, C11H9NS**

22
N#Cc1ccc(/C=C/C=C\S)cc1 C11H9NS
C -0.43 -0.68 1.11
H 0.23 1.95 -3.14
H -1.07 -1.87 2.78
C 1.92 -0.27 2.55
C 1.76 0.31 1.30
S -2.80 -0.13 -3.71
H 1.27 1.43 -1.02
H -1.35 -0.83 0.57
C 0.59 0.11 0.55
C 1.06 -1.66 4.37
N 1.18 -2.14 5.42
C -0.28 -1.26 2.35
C 0.90 -1.06 3.08
H 2.83 -0.12 3.11
C 0.47 0.75 -0.76
C -1.50 1.04 -3.87
C -0.56 1.23 -2.93
H -1.31 -0.14 -1.43
H 2.55 0.92 0.89
C -0.51 0.55 -1.66
H -1.46 1.59 -4.80
H -3.50 0.29 -4.77

Vibrational wavenumbers, cm⁻¹: 20, 50, 58, 97, 124, 138, 161, 195, 280, 285, 375, 406, 423, 495, 506, 550, 557, 594, 658, 709, 742, 743, 763, 838, 847, 862, 885, 935, 974, 981, 988, 996, 1037, 1113, 1132, 1196, 1214, 1226, 1247, 1296, 1324, 1334, 1349, 1390, 1443, 1544, 1599, 1621, 1654, 1676, 2279, 2730, 3145, 3158, 3170, 3185, 3196, 3210, 3211, 3212
Zero-point energy: 103.1 kcal/mol
Entropy at 298.15 K (vibrations below 60 cm^-1 counted as 60): 474.0 J/(mol K)
Rotational constants (GHz): 2.291, 0.231, 0.210

**N#Cc1ccc(/C=C\C=C/S)cc1, C11H9NS**

22
N#Cc1ccc(/C=C\C=C/S)cc1 C11H9NS
N -4.11 -0.13 3.81
H 4.18 0.36 0.24
C 1.37 -0.05 -1.70
C -0.83 -0.14 -0.48
C 0.03 -0.18 -1.67
C 2.26 0.04 -0.56
C -1.43 0.72 1.70
C -0.59 0.71 0.60
H -0.48 -0.35 -2.61
C 3.56 0.36 -0.64
H 0.24 1.40 0.56
C -3.40 -0.13 2.88
S 4.33 0.88 -2.13
C -1.96 -0.97 -0.44
H 1.87 -0.21 0.42
H -2.17 -1.62 -1.27
H -3.67 -1.63 0.70
C -2.54 -0.14 1.74
H 5.58 0.72 -1.70
H -1.24 1.39 2.53
C -2.80 -0.98 0.67
H 1.84 -0.06 -2.67

Vibrational wavenumbers, cm⁻¹: 31, 40, 82, 111, 144, 150, 177, 225, 256, 356, 384, 409, 424, 515, 530, 552, 568, 648, 670, 705, 738, 753, 769, 794, 833, 857, 876, 954, 978, 981, 995, 1001, 1039, 1068, 1130, 1193, 1204, 1221, 1231, 1269, 1318, 1342, 1361, 1433, 1455, 1543, 1594, 1612, 1657, 1672, 2279, 2725, 3147, 3168, 3180, 3186, 3199, 3207, 3210, 3213
Zero-point energy: 103.4 kcal/mol
Entropy at 298.15 K (vibrations below 60 cm^-1 counted as 60): 464.0 J/(mol K)
Rotational constants (GHz): 2.405, 0.245, 0.227

**N#Cc1ccc(/C=C\C=C\S)cc1, C11H9NS**

22
N#Cc1ccc(/C=C\C=C\S)cc1 C11H9NS
C -0.51 1.54 -0.89
H 2.07 -2.19 0.17
S -0.17 2.25 4.33
H -0.51 3.72 2.48
C -0.80 -0.69 -1.92
C 1.26 -1.77 -0.40
C -0.57 2.28 0.24
C 0.92 -0.43 -0.26
H -0.03 0.93 4.15
C -0.37 2.66 2.64
C 0.90 -3.96 -1.44
H 1.49 0.20 0.41
H -1.00 -2.65 -2.77
H -0.85 3.32 0.14
C -0.36 1.81 1.60
C 0.56 -2.57 -1.30
N 1.18 -5.08 -1.55
H -0.80 2.02 -1.81
H -0.22 0.75 1.77
C -0.13 0.13 -1.00
H -1.60 -0.26 -2.52
C -0.47 -2.03 -2.07

Vibrational wavenumbers, cm⁻¹: 32, 53, 84, 126, 147, 166, 195, 248, 281, 296, 380, 412, 413, 421, 511, 548, 562, 622, 656, 712, 738, 771, 821, 833, 834, 858, 878, 954, 963, 980, 994, 1004, 1039, 1105, 1130, 1196, 1214, 1226, 1244, 1286, 1315, 1321, 1341, 1431, 1447, 1543, 1595, 1620, 1656, 1670, 2278, 2702, 3150, 3168, 3171, 3176, 3187, 3197, 3210, 3212
Zero-point energy: 103.4 kcal/mol
Entropy at 298.15 K (vibrations below 60 cm^-1 counted as 60): 463.9 J/(mol K)
Rotational constants (GHz): 1.414, 0.274, 0.237